Calculated geometry (gas phase, Å, at the energy minimum)

19
C8H8O3
O -0.689 0.582 1.670
C 0.038 0.031 -1.128
O 1.662 -1.181 0.123
H -1.209 -1.533 -0.476
H -3.196 -0.924 -4.167
C 1.150 -0.104 -0.081
C 0.554 1.285 1.828
H 0.008 -2.031 -1.616
C -0.721 -1.246 -1.411
H 1.407 2.008 0.002
C 0.234 0.144 2.680
C 1.513 1.153 0.667
H 0.442 2.279 2.244
O -0.158 1.093 -1.663
H -0.096 0.316 3.695
C -2.490 -1.018 -3.380
H 2.538 1.078 1.022
H 0.704 -0.811 2.479
C -1.690 -1.122 -2.487

Structure: C#CCC(=O)C(=O)C[C@@H]1CO1

18
C7H8O2S
H 1.428 -2.290 -0.912
H 0.580 -2.083 -2.462
C 1.968 0.747 -1.788
C -0.526 -1.461 -0.763
H 2.433 1.693 -1.911
S -1.543 1.446 0.438
C 1.456 -0.336 -1.661
C -0.431 -0.939 0.678
H 0.810 1.478 0.996
H -2.546 -0.649 0.844
H -0.202 2.088 2.332
O -1.593 -1.783 -1.222
C -0.064 2.072 1.254
H 0.074 3.089 0.894
O 0.588 -1.119 1.306
H -1.598 -0.132 2.280
C 0.790 -1.626 -1.498
C -1.622 -0.197 1.195

Structure: C#CCC(=O)C(=O)CSC

25
C13H9NO2
C 1.381 -1.909 -2.062
C 1.920 0.218 1.121
C -1.223 -1.732 -1.527
C -2.180 1.421 0.707
O 2.551 0.169 -1.720
O 2.159 -2.146 0.717
C -1.201 2.027 -0.080
C 0.491 0.690 1.009
H -2.258 -1.644 -1.307
H 2.174 -0.040 2.146
C -0.497 0.088 1.789
H -2.592 -0.011 2.254
C -0.056 -1.855 -1.798
H 2.601 0.980 0.744
H 1.599 -1.737 -3.113
C 2.042 -0.817 -1.246
C 2.053 -1.027 0.276
C -3.557 1.791 0.547
N -4.671 2.081 0.416
H 1.779 -2.875 -1.752
H 0.889 2.116 -0.544
H -1.483 2.776 -0.805
H -0.222 -0.674 2.506
C -1.827 0.451 1.648
C 0.128 1.658 0.074

Structure: C#CCC(=O)C(=O)Cc1ccc(C#N)cc1

24
C12H9FO2
H 0.458 -2.285 0.501
H 2.230 2.127 1.864
H -2.443 0.723 -2.636
C 0.463 0.902 1.638
O -1.676 -1.990 -1.275
C -0.040 -0.344 1.265
C 1.824 1.171 1.570
H 2.903 -1.817 0.380
C -2.105 -0.027 0.004
C -1.580 0.065 -2.528
C -1.763 -0.786 -1.287
C 0.648 1.470 -2.129
F 3.987 0.428 1.042
C 2.207 -1.070 0.731
C -1.531 -0.589 1.280
C 0.842 -1.321 0.808
O -2.801 0.958 -0.065
H -2.011 -0.086 2.116
H -0.216 1.672 1.980
C -0.367 0.861 -2.356
H 1.542 2.014 -1.949
C 2.669 0.175 1.114
H -1.504 -0.593 -3.390
H -1.736 -1.658 1.321

Structure: C#CCC(=O)C(=O)Cc1ccc(F)cc1

21
C7H9BO4
O 1.094 1.144 0.485
C 3.058 0.055 -1.724
O -3.550 -0.782 1.421
C -0.852 -0.211 0.252
H 2.051 1.079 -3.241
H -0.524 -1.255 2.021
C 0.390 0.528 -0.279
H 4.663 -1.396 -1.049
C 2.003 0.968 -2.159
H 2.176 1.950 -1.718
O -1.632 -0.670 -0.563
H -3.233 -0.931 0.521
B -2.525 -0.427 2.233
H 0.447 -0.553 -2.111
H -0.461 0.464 2.234
C -1.023 -0.321 1.732
C 0.618 0.466 -1.767
O -2.759 -0.170 3.547
C 3.905 -0.724 -1.366
H -0.160 1.073 -2.237
H -3.686 -0.289 3.769

Structure: C#CCCC(=O)C(=O)CB(O)O

20
C8H10O2
H -1.767 1.315 -2.000
H 0.980 0.022 -1.551
C -0.259 0.449 0.112
H 0.629 -1.057 4.507
C -0.707 1.214 -2.232
C -0.395 0.630 -4.814
H -0.254 2.180 -2.011
H 0.593 0.732 2.740
H 1.844 -1.411 3.275
C -0.542 0.906 -3.650
H 0.326 -2.288 3.277
H -0.522 -0.842 -1.546
C 0.776 -1.315 3.460
C 0.163 -0.257 2.564
O -0.826 1.434 0.530
O 0.892 -1.550 0.674
H -0.906 -0.130 2.749
C -0.086 0.140 -1.348
H -0.270 0.395 -5.841
C 0.331 -0.567 1.104

Structure: C#CCCC(=O)C(=O)CC